## Enthalpies of isomers (computed, isolated molecules, 298.15 K, ±0.3 kcal/mol)

### C5H13NO2

| isomer | relative enthalpy (kcal/mol) |
| --- | --- |
| CN(C)CCCOO | 72.1 |
| COCOCN(C)C | 29.8 |
| COC[C@@H](N)CCO | 15.8 |
| NCCC(CO)CO | 8.0 |
| NCC[C@@H](O)CCO | 4.1 |
| NCCC[C@@H](O)CO | 3.9 |
| CC[C@@](O)(CN)OC | 3.2 |
| CCC[C@@](N)(O)OC | 0.0 |

### C12H11F

| isomer | relative enthalpy (kcal/mol) |
| --- | --- |
| C#C[C@@H]1CC[C@@H]1c1ccc(F)cc1 | 1.6 |
| C#C[C@@H]1CC[C@H]1c1ccc(F)cc1 | 0.0 |